Conformers, calculated (gas phase, atoms numbered as in the SMILES, hydrogens last, machine-learned potential, ±0.004 eV)

CC(=O)OCC[C@@H](C)C1CC1:

| conformer | shape | relative energy (eV) |
| --- | --- | --- |
| 1 | C1-C2-O4-C5 179°; C2-O4-C5-C6 -82°; O4-C5-C6-C7 -58°; C5-C6-C7-C8 176°; C6-C7-C9-C10 159° | 0.000 |
| 2 | C1-C2-O4-C5 -179°; C2-O4-C5-C6 82°; O4-C5-C6-C7 -178°; C5-C6-C7-C8 176°; C6-C7-C9-C10 90° | 0.020 |
| 3 | C1-C2-O4-C5 -179°; C2-O4-C5-C6 83°; O4-C5-C6-C7 56°; C5-C6-C7-C8 60°; C6-C7-C9-C10 152° | 0.022 |
| 4 | C1-C2-O4-C5 179°; C2-O4-C5-C6 -84°; O4-C5-C6-C7 -175°; C5-C6-C7-C8 176°; C6-C7-C9-C10 161° | 0.022 |
| 5 | C1-C2-O4-C5 -179°; C2-O4-C5-C6 -180°; O4-C5-C6-C7 175°; C5-C6-C7-C8 63°; C6-C7-C9-C10 153° | 0.038 |

COC[C@@H](NNC(C)=O)C(=O)O:

| conformer | shape | relative energy (eV) |
| --- | --- | --- |
| 1 | C1-O2-C3-C4 -177°; O2-C3-C4-N5 63°; C3-C4-N5-N6 -107°; C4-N5-N6-C7 -70°; N5-N6-C7-C8 178°; hydrogen bond O12-H···O9 1.76 Å | 0.000 |
| 2 | C1-O2-C3-C4 172°; O2-C3-C4-N5 45°; C3-C4-N5-N6 40°; C4-N5-N6-C7 112°; N5-N6-C7-C8 176°; hydrogen bond O12-H···O9 1.88 Å | 0.030 |
| 3 | C1-O2-C3-C4 177°; O2-C3-C4-N5 172°; C3-C4-N5-N6 -169°; C4-N5-N6-C7 84°; N5-N6-C7-C8 -178°; hydrogen bond O12-H···O2 1.80 Å | 0.056 |
| 4 | C1-O2-C3-C4 178°; O2-C3-C4-N5 -65°; C3-C4-N5-N6 -178°; C4-N5-N6-C7 81°; N5-N6-C7-C8 -174°; hydrogen bond N6-H···O11 2.30 Å | 0.085 |

C[C@@H](C1CCCC1)[C@@H]1N[C@@H]2CCCC[C@@H]2S1:

| conformer | shape | relative energy (eV) |
| --- | --- | --- |
| 1 | C1-C2-C3-C4 179°; C1-C2-C8-N9 55°; N9 on C10 axial; S16 on C15 equatorial | 0.000 |
| 2 | C1-C2-C3-C4 -77°; C1-C2-C8-N9 -72°; N9 on C10 axial; S16 on C15 equatorial | 0.064 |
| 3 | C1-C2-C3-C4 -74°; C1-C2-C8-N9 60°; N9 on C10 axial; S16 on C15 equatorial | 0.095 |
| 4 | C1-C2-C3-C4 -179°; C1-C2-C8-N9 53° | 0.139 |
| 5 | C1-C2-C3-C4 -172°; C1-C2-C8-N9 -74°; N9 on C10 axial; S16 on C15 equatorial | 0.148 |

C[C@@H](C1CCCC1)[C@@H]1N[C@H]2CCCC[C@H]2S1:

| conformer | shape | relative energy (eV) |
| --- | --- | --- |
| 1 | C1-C2-C3-C4 -178°; C1-C2-C8-N9 57°; N9 on C10 equatorial; S16 on C15 axial | 0.000 |
| 2 | C1-C2-C3-C4 -58°; C1-C2-C8-N9 179°; N9 on C10 equatorial; S16 on C15 axial | 0.027 |
| 3 | C1-C2-C3-C4 -165°; C1-C2-C8-N9 179°; N9 on C10 equatorial; S16 on C15 axial | 0.059 |
| 4 | C1-C2-C3-C4 -69°; C1-C2-C8-N9 65°; N9 on C10 equatorial; S16 on C15 axial | 0.078 |
| 5 | C1-C2-C3-C4 -69°; C1-C2-C8-N9 -65°; N9 on C10 equatorial; S16 on C15 axial | 0.100 |

COC(CNC(C)=O)(CC(=O)O)OC:

| conformer | shape | relative energy (eV) |
| --- | --- | --- |
| 1 | C1-O2-C3-C4 -178°; O2-C3-C4-N5 -169°; C3-C4-N5-C6 -102°; C4-N5-C6-C7 179°; O2-C3-C9-C10 62° | 0.000 |
| 2 | C1-O2-C3-C4 -180°; O2-C3-C4-N5 -171°; C3-C4-N5-C6 -94°; C4-N5-C6-C7 175°; O2-C3-C9-C10 179°; hydrogen bond O12-H···O13 1.80 Å | 0.021 |
| 3 | C1-O2-C3-C4 176°; O2-C3-C4-N5 38°; C3-C4-N5-C6 120°; C4-N5-C6-C7 178°; O2-C3-C9-C10 171°; hydrogen bond O12-H···O13 1.85 Å | 0.165 |
| 4 | C1-O2-C3-C4 179°; O2-C3-C4-N5 -63°; C3-C4-N5-C6 -119°; C4-N5-C6-C7 -179°; O2-C3-C9-C10 161° | 0.206 |
| 5 | C1-O2-C3-C4 61°; O2-C3-C4-N5 155°; C3-C4-N5-C6 123°; C4-N5-C6-C7 175°; O2-C3-C9-C10 -69°; hydrogen bond N5-H···O11 2.27 Å; hydrogen bond O12-H···O2 1.93 Å | 0.217 |

COC(=O)CC(O)(OC)OC:

| conformer | shape | relative energy (eV) |
| --- | --- | --- |
| 1 | C1-O2-C3-O4 0°; O2-C3-C5-C6 139°; C3-C5-C6-O7 58°; C5-C6-O7-H17 -43°; C5-C6-O8-C9 -180°; hydrogen bond O7-H···O4 1.90 Å | 0.000 |
| 2 | C1-O2-C3-O4 0°; O2-C3-C5-C6 132°; C3-C5-C6-O7 64°; C5-C6-O7-H17 -50°; C5-C6-O8-C9 -175°; hydrogen bond O7-H···O4 1.99 Å | 0.026 |
| 3 | C1-O2-C3-O4 0°; O2-C3-C5-C6 138°; C3-C5-C6-O7 59°; C5-C6-O7-H17 -43°; C5-C6-O8-C9 175°; hydrogen bond O7-H···O4 1.90 Å | 0.033 |
| 4 | C1-O2-C3-O4 -2°; O2-C3-C5-C6 -59°; C3-C5-C6-O7 74°; C5-C6-O7-H17 -55°; C5-C6-O8-C9 -61° | 0.078 |
| 5 | C1-O2-C3-O4 2°; O2-C3-C5-C6 99°; C3-C5-C6-O7 -67°; C5-C6-O7-H17 135°; C5-C6-O8-C9 174° | 0.127 |